Computed interaction energies (isolated molecules, molecules kept rigid in the shapes that they have in contact, zero with the same shapes far apart, machine-learned potential, ±0.1 kcal/mol):

FC(F)CBr and phenol (Oc1ccccc1), Br···C:

distance (Å),interaction energy (kcal/mol)
3.26,-3.5
3.46,-5.8
3.66,-6.3
3.86,-6.0
4.06,-5.4
4.36,-4.2
4.66,-3.2
5.16,-2.0
5.66,-1.2
6.66,-0.5
7.66,-0.2
9.66,-0.1

C/C(Br)=C/C#N and tetrahydrofuran (C1CCOC1), C···O:

distance (Å),interaction energy (kcal/mol)
2.71,-2.9
2.91,-5.8
3.11,-6.4
3.31,-6.1
3.51,-5.3
3.81,-4.2
4.11,-3.2
4.61,-2.1
5.11,-1.4
6.11,-0.7
7.11,-0.4
9.11,-0.2

C=CN(C)CO and ethanol (CCO), H···O:

distance (Å),interaction energy (kcal/mol)
1.48,-4.9
1.68,-9.3
1.88,-10.3
2.08,-9.7
2.28,-8.6
2.58,-6.8
2.88,-5.1
3.38,-3.0
3.88,-1.8
4.88,-0.6
5.88,-0.2
7.88,-0.1

O/N=C/CBr and tetrahydrofuran (C1CCOC1), H···O:

distance (Å),interaction energy (kcal/mol)
1.33,-1.7
1.53,-9.0
1.73,-10.6
1.93,-9.8
2.13,-8.4
2.43,-6.1
2.73,-4.3
3.23,-2.5
3.73,-1.5
4.73,-0.6
5.73,-0.3
7.73,-0.1

CC(C)CCO and ethylene oxide (C1CO1), H···O:

distance (Å),interaction energy (kcal/mol)
1.51,-1.6
1.71,-6.0
1.91,-6.9
2.11,-6.5
2.31,-5.5
2.61,-4.1
2.91,-3.0
3.41,-1.7
3.91,-1.1
4.91,-0.5
5.91,-0.2
7.91,-0.1

C[C@@H](N)O and OC=O, N···H:

distance (Å),interaction energy (kcal/mol)
1.36,-3.7
1.56,-11.4
1.76,-13.0
1.96,-12.2
2.16,-10.5
2.46,-7.8
2.76,-5.6
3.26,-3.2
3.76,-1.9
4.76,-0.7
5.76,-0.3
7.76,-0.1